# Proton affinities (calculated, isolated molecules, 298.15 K, machine-learned potential, ±0.5 kcal/mol)

## COC(=O)CN(C)C=CF

ion formed: atom | proton affinity (kcal/mol)
- COC(=O)C[NH+](C)C=CF: N | 220.9
- COC(=[OH+])CN(C)C=CF: O | 208.6

## COC=CN(C)CCl

- COC=C[NH+](C)CCl: N | 214.3
- C[OH+]C=CN(C)CCl: O | 191.5

## COCC=CN(C)CCN

- COCC=C[NH+](C)CCN: N | 231.4
- COCC=CN(C)CC[NH3+]: N | 231.2

## COCC=CN(C)CCc1ccccc1

- COCC=C[NH+](C)CCc1ccccc1: N | 237.0